Computed electron affinities of radicals (gas phase, 298.15 K, from a machine-learned potential, ±0.5 kcal/mol):

| radical | anion | electron affinity (kcal/mol) |
| --- | --- | --- |
| NC(=O)c1cc(C[O])cc(Cl)n1 | NC(=O)c1cc(C[O-])cc(Cl)n1 | 63.7 |
| [NH]C(=O)c1cc(CO)cc(Cl)n1 | [NH-]C(=O)c1cc(CO)cc(Cl)n1 | 74.2 |